Electron affinities of radicals, computed (gas phase, 298.15 K, machine-learned potential, ±2 kJ/mol)

| radical | anion | electron affinity (kJ/mol) |
| --- | --- | --- |
| C=CC([S])OC=CC(F)F | C=CC([S-])OC=CC(F)F | 283.8 |